Electron affinities of radicals, calculated (gas phase, 298.15 K, ±2 kJ/mol)

{"radical": "COC(=O)[C]1CCC(Cl)C(SC)C1", "anion": "COC(=O)[C-]1CCC(Cl)C(SC)C1", "electron_affinity_kj_per_mol": 175}
{"radical": "COC(=O)[C]1CCC(OC(C)=O)C(Cl)C1", "anion": "COC(=O)[C-]1CCC(OC(C)=O)C(Cl)C1", "electron_affinity_kj_per_mol": 171}
{"radical": "[CH2]C(=O)OC1CCC(C(=O)OC)CC1Cl", "anion": "[CH2-]C(=O)OC1CCC(C(=O)OC)CC1Cl", "electron_affinity_kj_per_mol": 197}
{"radical": "COC(=O)[C]1CCC(S)CC1C", "anion": "COC(=O)[C-]1CCC(S)CC1C", "electron_affinity_kj_per_mol": 163}
{"radical": "COC(=O)C1CCC([S])CC1C", "anion": "COC(=O)C1CCC([S-])CC1C", "electron_affinity_kj_per_mol": 216}
{"radical": "COC1CC(C[O])CCC1Br", "anion": "COC1CC(C[O-])CCC1Br", "electron_affinity_kj_per_mol": 211}